Bond lengths and angles (calculated, isolated molecules, atoms numbered as in the SMILES, hydrogens last):

CC(=O)c1ncn([Si](C)(C)C)n1:

| bond | length (Å) |
| --- | --- |
| C1-C2 | 1.503 |
| C2=O3 | 1.210 |
| C2-C4 | 1.491 |
| C4:N5 | 1.365 |
| N5:C6 | 1.315 |
| C6:N7 | 1.353 |
| N7-Si8 | 1.789 |
| Si8-C9 | 1.850 |
| Si8-C10 | 1.850 |
| Si8-C11 | 1.857 |
| N7:N12 | 1.360 |
| N12:C4 | 1.323 |
| C1-H13 | 1.089 |
| C1-H14 | 1.085 |
| C1-H15 | 1.089 |
| C6-H16 | 1.077 |
| C9-H17 | 1.091 |
| C9-H18 | 1.090 |
| C9-H19 | 1.090 |
| C10-H20 | 1.090 |
| C10-H21 | 1.090 |
| C10-H22 | 1.091 |
| C11-H23 | 1.091 |
| C11-H24 | 1.090 |
| C11-H25 | 1.090 |

| angle | value (degrees) |
| --- | --- |
| C1-C2-O3 | 123.2 |
| C1-C2-C4 | 115.8 |
| O3-C2-C4 | 121.0 |
| C2-C4-N5 | 122.6 |
| C2-C4-N12 | 122.7 |
| N5-C4-N12 | 114.7 |
| C4-N5-C6 | 102.3 |
| N5-C6-N7 | 111.4 |
| C6-N7-Si8 | 133.1 |
| C6-N7-N12 | 108.4 |
| Si8-N7-N12 | 118.5 |
| N7-Si8-C9 | 106.7 |
| N7-Si8-C10 | 106.9 |
| N7-Si8-C11 | 104.8 |

Nc1nnccc1/C=N/O:

| bond | length (Å) |
| --- | --- |
| N1-C2 | 1.351 |
| C2:N3 | 1.342 |
| N3:N4 | 1.324 |
| N4:C5 | 1.330 |
| C5:C6 | 1.390 |
| C6:C7 | 1.381 |
| C7-C8 | 1.453 |
| C8=N9 | 1.281 |
| N9-O10 | 1.394 |
| C7:C2 | 1.419 |
| N1-H11 | 1.004 |
| N1-H12 | 1.003 |
| C5-H13 | 1.079 |
| C6-H14 | 1.082 |
| C8-H15 | 1.087 |
| O10-H16 | 0.960 |

| angle | value (degrees) |
| --- | --- |
| N1-C2-N3 | 115.4 |
| N1-C2-C7 | 122.2 |
| N3-C2-C7 | 122.3 |
| C2-N3-N4 | 120.6 |
| N3-N4-C5 | 119.8 |
| N4-C5-C6 | 122.6 |
| C5-C6-C7 | 118.9 |
| C6-C7-C8 | 119.3 |
| C6-C7-C2 | 115.7 |
| C8-C7-C2 | 125.0 |
| C7-C8-N9 | 122.5 |
| C8-N9-O10 | 110.3 |